Conformers (computed, gas phase, atoms numbered as in the SMILES, hydrogens last, from a machine-learned potential, ±0.4 kJ/mol)

**CCNC(=S)Nc1ccc(C)cc1**

conformer	shape	energy above the lowest (kJ/mol)
1	C1-C2-N3-C4 83°; C2-N3-C4-S5 4°; N3-C4-N6-C7 -2°; C4-N6-C7-C8 130°	0.0
2	C1-C2-N3-C4 85°; C2-N3-C4-S5 5°; N3-C4-N6-C7 0°; C4-N6-C7-C8 -122°	0.6
3	C1-C2-N3-C4 -176°; C2-N3-C4-S5 2°; N3-C4-N6-C7 3°; C4-N6-C7-C8 126°	1.2
4	C1-C2-N3-C4 63°; C2-N3-C4-S5 -144°; N3-C4-N6-C7 38°; C4-N6-C7-C8 -153°	14.7
5	C1-C2-N3-C4 163°; C2-N3-C4-S5 144°; N3-C4-N6-C7 -37°; C4-N6-C7-C8 162°	15.4

**CCNC(=S)Nc1ccc(Cl)cc1**

conformer	shape	energy above the lowest (kJ/mol)
1	C1-C2-N3-C4 83°; C2-N3-C4-S5 4°; N3-C4-N6-C7 -2°; C4-N6-C7-C8 -52°	0.0
2	C1-C2-N3-C4 -86°; C2-N3-C4-S5 -4°; N3-C4-N6-C7 -3°; C4-N6-C7-C8 128°	0.7
3	C1-C2-N3-C4 83°; C2-N3-C4-S5 4°; N3-C4-N6-C7 -177°; C4-N6-C7-C8 -52°	12.0
4	C1-C2-N3-C4 176°; C2-N3-C4-S5 -180°; N3-C4-N6-C7 178°; C4-N6-C7-C8 44°	12.4
5	C1-C2-N3-C4 -76°; C2-N3-C4-S5 142°; N3-C4-N6-C7 -40°; C4-N6-C7-C8 164°	14.0